A relaxed molecule: calculated positions (Å); atoms in the order of the SMILES, hydrogens last

OB(O)CC(=S)OC[C@@H]1CO1:

20
OB(O)CC(=S)OC[C@@H]1CO1
O 1.655 0.841 -3.693
B 1.203 -0.188 -2.927
O 0.470 -1.175 -3.490
C 1.637 -0.169 -1.395
C 0.661 -0.769 -0.441
S 0.079 -2.304 -0.536
O 0.319 0.099 0.502
C -0.627 -0.313 1.500
C -0.829 0.850 2.410
C -2.107 1.017 3.096
O -1.768 1.829 1.971
H 1.399 0.731 -4.612
H 0.225 -1.848 -2.839
H 1.888 0.842 -1.082
H 2.550 -0.770 -1.347
H -1.560 -0.599 1.017
H -0.224 -1.175 2.032
H 0.065 1.262 2.863
H -2.901 0.303 2.920
H -2.132 1.535 4.046